Calculated bond lengths and angles (gas phase, atoms numbered as in the SMILES, hydrogens last)

OB(O)CC[C@@H](Br)c1ccc(Cl)cc1:

bond,length (Å)
O1-B2,1.367
B2-O3,1.364
B2-C4,1.575
C4-C5,1.526
C5-C6,1.521
C6-Br7,1.976
C6-C8,1.498
C8:C9,1.396
C9:C10,1.387
C10:C11,1.390
C11-Cl12,1.731
C11:C13,1.386
C13:C14,1.391
C14:C8,1.392

angle,value (degrees)
O1-B2-O3,117.2
O1-B2-C4,123.2
O3-B2-C4,119.6
B2-C4-C5,115.5
C4-C5-C6,114.3
C5-C6-Br7,109.9
C5-C6-C8,113.4
Br7-C6-C8,109.3
C6-C8-C9,121.5
C6-C8-C14,119.6
C9-C8-C14,118.9
C8-C9-C10,120.8
C9-C10-C11,119.2
C10-C11-Cl12,119.4

C=C(C)c1ccnc(CC(C)=O)n1:

bond,length (Å)
C1=C2,1.338
C2-C3,1.501
C2-C4,1.480
C4:C5,1.394
C5:C6,1.386
C6:N7,1.332
N7:C8,1.340
C8-C9,1.499
C9-C10,1.524
C10-C11,1.506
C10=O12,1.209
C8:N13,1.330
N13:C4,1.342

angle,value (degrees)
C1-C2-C3,122.1
C1-C2-C4,120.0
C3-C2-C4,117.9
C2-C4-C5,121.9
C2-C4-N13,118.0
C5-C4-N13,120.1
C4-C5-C6,117.4
C5-C6-N7,122.9
C6-N7-C8,115.5
N7-C8-C9,117.4
N7-C8-N13,126.3
C9-C8-N13,116.3
C8-C9-C10,113.2
C9-C10-C11,117.0

O=C(CC(=O)C1CCC1)Cc1ccccc1:

bond,length (Å)
O1=C2,1.210
C2-C3,1.523
C3-C4,1.523
C4=O5,1.213
C4-C6,1.497
C6-C7,1.559
C7-C8,1.544
C8-C9,1.545
C2-C10,1.516
C10-C11,1.509
C11:C12,1.395
C12:C13,1.390
C13:C14,1.391
C14:C15,1.390
C15:C16,1.391
C9-C6,1.536
C16:C11,1.394

angle,value (degrees)
O1-C2-C3,120.9
O1-C2-C10,122.2
C3-C2-C10,116.9
C2-C3-C4,110.1
C3-C4-O5,120.9
C3-C4-C6,116.0
O5-C4-C6,122.9
C4-C6-C7,115.7
C4-C6-C9,119.2
C7-C6-C9,88.6
C6-C7-C8,87.5
C7-C8-C9,88.9
C8-C9-C6,88.3
C2-C10-C11,111.2

ClC[C@@H]1C=CC1:

bond,length (Å)
Cl1-C2,1.790
C2-C3,1.507
C3-C4,1.519
C4=C5,1.340
C5-C6,1.514
C6-C3,1.562

angle,value (degrees)
Cl1-C2-C3,110.8
C2-C3-C4,114.9
C2-C3-C6,115.4
C4-C3-C6,85.8
C3-C4-C5,94.0
C4-C5-C6,94.4
C5-C6-C3,85.8

COCS(=O)(=O)c1c(S(N)(=O)=O)nnc(C(=O)OC)c1C(N)=O:

bond,length (Å)
C1-O2,1.432
O2-C3,1.396
C3-S4,1.805
S4=O5,1.428
S4=O6,1.434
S4-C7,1.802
C7:C8,1.415
C8-S9,1.811
S9-N10,1.610
S9=O11,1.428
S9=O12,1.415
C8:N13,1.320
N13:N14,1.332
N14:C15,1.321
C15-C16,1.505
C16=O17,1.203
C16-O18,1.322
O18-C19,1.437
C15:C20,1.411
C20-C21,1.521
C21-N22,1.345
C21=O23,1.214
C20:C7,1.385

angle,value (degrees)
C1-O2-C3,113.6
O2-C3-S4,109.7
C3-S4-O5,107.5
C3-S4-O6,109.3
C3-S4-C7,105.7
O5-S4-O6,119.2
O5-S4-C7,105.8
O6-S4-C7,108.6
S4-C7-C8,123.7
S4-C7-C20,119.2
C8-C7-C20,116.5
C7-C8-S9,125.3
C7-C8-N13,123.3
S9-C8-N13,111.3

FCCc1ccncc1:

bond,length (Å)
F1-C2,1.386
C2-C3,1.516
C3-C4,1.502
C4:C5,1.392
C5:C6,1.389
C6:N7,1.335
N7:C8,1.335
C8:C9,1.389
C9:C4,1.392

angle,value (degrees)
F1-C2-C3,109.6
C2-C3-C4,110.0
C3-C4-C5,121.4
C3-C4-C9,121.5
C5-C4-C9,117.1
C4-C5-C6,119.3
C5-C6-N7,123.8
C6-N7-C8,116.6
N7-C8-C9,123.8
C8-C9-C4,119.3